Bond lengths and angles (calculated, gas phase, atoms numbered as in the SMILES, hydrogens last)

Cc1cc(C(C)(C)C)ccc1CO:

bond	length (Å)
C1-C2	1.503
C2:C3	1.389
C3:C4	1.402
C4-C5	1.525
C5-C6	1.527
C5-C7	1.532
C5-C8	1.533
C4:C9	1.391
C9:C10	1.394
C10:C11	1.388
C11-C12	1.502
C12-O13	1.426
C11:C2	1.405

angle	value (degrees)
C1-C2-C3	120.5
C1-C2-C11	120.8
C3-C2-C11	118.8
C2-C3-C4	122.8
C3-C4-C5	119.7
C3-C4-C9	117.5
C5-C4-C9	122.8
C4-C5-C6	112.0
C4-C5-C7	109.6
C4-C5-C8	109.3
C6-C5-C7	108.3
C6-C5-C8	108.3
C7-C5-C8	109.3
C4-C9-C10	120.5

CC(=O)Nc1c(NC(=O)N(C)c2ccc(NO)cc2)nsc1N:

bond	length (Å)
C1-C2	1.507
C2=O3	1.227
C2-N4	1.352
N4-C5	1.403
C5:C6	1.423
C6-N7	1.404
N7-C8	1.378
C8=O9	1.228
C8-N10	1.365
N10-C11	1.454
N10-C12	1.425
C12:C13	1.390
C13:C14	1.390
C14:C15	1.392
C15-N16	1.409
N16-O17	1.419
C15:C18	1.397
C18:C19	1.385
C6:N20	1.314
N20:S21	1.653
S21:C22	1.718
C22-N23	1.374
C22:C5	1.379
C19:C12	1.394

angle	value (degrees)
C1-C2-O3	121.5
C1-C2-N4	114.8
O3-C2-N4	123.7
C2-N4-C5	125.6
N4-C5-C6	123.7
N4-C5-C22	126.5
C6-C5-C22	109.9
C5-C6-N7	126.4
C5-C6-N20	117.4
N7-C6-N20	116.0
C6-N7-C8	125.1
N7-C8-O9	123.1
N7-C8-N10	114.5
O9-C8-N10	122.3

N#C[C@](N)(Cc1ccncc1)C1CCC1:

bond	length (Å)
N1#C2	1.158
C2-C3	1.487
C3-N4	1.456
C3-C5	1.541
C5-C6	1.503
C6:C7	1.393
C7:C8	1.390
C8:N9	1.335
N9:C10	1.335
C10:C11	1.390
C3-C12	1.529
C12-C13	1.550
C13-C14	1.547
C14-C15	1.547
C11:C6	1.393
C15-C12	1.552

angle	value (degrees)
N1-C2-C3	179.2
C2-C3-N4	112.0
C2-C3-C5	108.9
C2-C3-C12	109.0
N4-C3-C5	108.9
N4-C3-C12	108.3
C5-C3-C12	109.7
C3-C5-C6	113.4
C5-C6-C7	121.7
C5-C6-C11	121.0
C7-C6-C11	117.2
C6-C7-C8	119.1
C7-C8-N9	123.9
C8-N9-C10	116.6

Cc1c(P(C)C)ccc(N)c1[C@H](CN)[C@@]12C[C@@H]1CN(P(C)C)CN2:

bond	length (Å)
C1-C2	1.510
C2:C3	1.409
C3-P4	1.834
P4-C5	1.834
P4-C6	1.844
C3:C7	1.396
C7:C8	1.380
C8:C9	1.395
C9-N10	1.404
C9:C11	1.410
C11-C12	1.526
C12-C13	1.537
C13-N14	1.459
C12-C15	1.527
C15-C16	1.494
C16-C17	1.514
C17-C18	1.523
C18-N19	1.459
N19-P20	1.701
P20-C21	1.843
P20-C22	1.833
N19-C23	1.447
C23-N24	1.463
C11:C2	1.412
C17-C15	1.517
N24-C15	1.454

angle	value (degrees)
C1-C2-C3	118.8
C1-C2-C11	120.1
C3-C2-C11	121.1
C2-C3-P4	120.1
C2-C3-C7	118.5
P4-C3-C7	121.4
C3-P4-C5	102.3
C3-P4-C6	99.6
C5-P4-C6	98.2
C3-C7-C8	120.9
C7-C8-C9	121.0
C8-C9-N10	118.2
C8-C9-C11	119.7
N10-C9-C11	122.1

CSc1ccnc(NC(C)=O)n1:

bond	length (Å)
C1-S2	1.797
S2-C3	1.745
C3:C4	1.403
C4:C5	1.375
C5:N6	1.342
N6:C7	1.324
C7-N8	1.381
N8-C9	1.391
C9-C10	1.499
C9=O11	1.213
C7:N12	1.346
N12:C3	1.325

angle	value (degrees)
C1-S2-C3	101.2
S2-C3-C4	118.3
S2-C3-N12	119.6
C4-C3-N12	122.0
C3-C4-C5	116.0
C4-C5-N6	123.5
C5-N6-C7	115.1
N6-C7-N8	120.2
N6-C7-N12	127.1
N8-C7-N12	112.7
C7-N8-C9	132.9
N8-C9-C10	119.7
N8-C9-O11	117.6
C10-C9-O11	122.8

COc1cc(F)cn1C#CNC(=O)N[C@H]1CCN[C@H](C(C)=O)C1:

bond	length (Å)
C1-O2	1.426
O2-C3	1.337
C3:C4	1.368
C4:C5	1.427
C5-F6	1.332
C5:C7	1.355
C7:N8	1.404
N8-C9	1.345
C9#C10	1.209
C10-N11	1.342
N11-C12	1.411
C12=O13	1.213
C12-N14	1.351
N14-C15	1.457
C15-C16	1.530
C16-C17	1.521
C17-N18	1.457
N18-C19	1.443
C19-C20	1.519
C20-C21	1.504
C20=O22	1.213
C19-C23	1.529
N8:C3	1.383
C23-C15	1.531

angle	value (degrees)
C1-O2-C3	113.7
O2-C3-C4	133.4
O2-C3-N8	117.1
C4-C3-N8	109.5
C3-C4-C5	105.0
C4-C5-F6	123.6
C4-C5-C7	110.9
F6-C5-C7	125.5
C5-C7-N8	105.8
C7-N8-C9	126.1
C7-N8-C3	108.8
C9-N8-C3	124.5
N8-C9-C10	174.1
C9-C10-N11	165.4